Calculated conformers of CC(=O)NC[C@H](O)[C@@H](O)c1ccc(F)cc1 (isolated molecules, atoms numbered as in the SMILES, hydrogens last, from a machine-learned potential, ±0.4 kJ/mol):

conformer	shape	ΔE (kJ/mol)
1	C1-C2-N4-C5 -174°; C2-N4-C5-C6 108°; N4-C5-C6-O7 50°; C5-C6-O7-H24 -163°; C5-C6-C8-O9 164°; hydrogen bond O7-H···O9 2.05 Å	0.0
2	C1-C2-N4-C5 177°; C2-N4-C5-C6 68°; N4-C5-C6-O7 -84°; C5-C6-O7-H24 40°; C5-C6-C8-O9 172°; hydrogen bond O7-H···O3 1.80 Å; hydrogen bond O9-H···O7 2.05 Å	0.4
3	C1-C2-N4-C5 173°; C2-N4-C5-C6 73°; N4-C5-C6-O7 -81°; C5-C6-O7-H24 32°; C5-C6-C8-O9 -69°; hydrogen bond O7-H···O3 1.82 Å	6.5
4	C1-C2-N4-C5 175°; C2-N4-C5-C6 75°; N4-C5-C6-O7 -77°; C5-C6-O7-H24 25°; C5-C6-C8-O9 66°; hydrogen bond O7-H···O3 1.79 Å; hydrogen bond O9-H···O7 2.23 Å	9.1
5	C1-C2-N4-C5 179°; C2-N4-C5-C6 -111°; N4-C5-C6-O7 -168°; C5-C6-O7-H24 -164°; C5-C6-C8-O9 167°; hydrogen bond O7-H···O9 2.06 Å	10.5